Calculated isomers (gas phase, 298.15 K, machine-learned potential, ±0.2 kcal/mol)

C7H10BrF2NO2

isomer: enthalpy above the lowest of these (kcal/mol)
C[C@H]1C[C@@](Br)(NC(=O)CC(F)F)O1: 0.0
C[C@H]1C[C@](Br)(NC(=O)CC(F)F)O1: 0.4

C5H11NO

CC(C)[C@H]1C[N@]1O: 0.0
CC(C)[C@H]1C[N@@]1O: 1.8

C9H15ClN5O3PS2

CP(C)[C@]1(O)[C@@H](S)[C@H](C(=O)Oc2nnsn2)C[C@@]1(Cl)NN: 0.0
CP(C)[C@]1(O)[C@@H](S)[C@H](C(=O)Oc2nnsn2)C[C@]1(Cl)NN: 0.2
CP(C)[C@]1(O)[C@H](S)[C@H](C(=O)Oc2nnsn2)C[C@]1(Cl)NN: 3.6
CP(C)[C@]1(O)[C@H](S)[C@@H](C(=O)Oc2nnsn2)C[C@]1(Cl)NN: 4.5

C9H13NO2

CC(=O)O[C@@H]1CC[C@@H](C#N)CC1: 0.0
CC(=O)O[C@@H]1CC[C@H](C#N)CC1: 0.1

C14H21N3O2S2

CO[C@]12N[C@H]3CCC[C@H]3[C@H]1CC[C@H]2S[C@H](O)c1ncsn1: 0.0
CO[C@]12N[C@H]3CCC[C@H]3[C@@H]1CC[C@H]2S[C@@H](O)c1ncsn1: 3.1
CO[C@]12N[C@H]3CCC[C@@H]3[C@H]1CC[C@@H]2S[C@H](O)c1ncsn1: 8.9
CO[C@]12N[C@H]3CCC[C@H]3[C@@H]1CC[C@@H]2S[C@@H](O)c1ncsn1: 10.1

C13H14ClN

C=CC(C=C)N/C=C/c1ccc(Cl)cc1: 0.0
C=CC(C=C)N/C=C\c1ccc(Cl)cc1: 0.1

C6H7F2NO3

CC(=O)O[C@H]1C(=O)N[C@@H]1C(F)F: 0.0
CC(=O)O[C@H]1C(=O)N[C@H]1C(F)F: 1.0

C5H8N4OS

CN(C/C=N/O)c1nncs1: 0.0
CN(C/C=N\O)c1nncs1: 0.7